## Conformers (calculated, gas phase, atoms numbered as in the SMILES, hydrogens last, ±0.4 kJ/mol)

### NC[C@H]1[C@@H](C/C=N/O)[C@@H]1CCO

conformer,shape,ΔE (kJ/mol)
1,H13-N1-C2-C3 170°; N1-C2-C3-C4 -152°; C3-C4-C5-C6 157°; C4-C5-C6-N7 1°; C6-N7-O8-H22 -180°; hydrogen bond O12-H···N1 2.09 Å,0.00
2,H13-N1-C2-C3 -72°; N1-C2-C3-C4 -145°; C3-C4-C5-C6 156°; C4-C5-C6-N7 117°; C6-N7-O8-H22 180°; hydrogen bond O12-H···N1 2.10 Å,0.39
3,H13-N1-C2-C3 -54°; N1-C2-C3-C4 80°; C3-C4-C5-C6 148°; C4-C5-C6-N7 -19°; C6-N7-O8-H22 -179°; hydrogen bond O12-H···N7 1.96 Å,1.42
4,H13-N1-C2-C3 -61°; N1-C2-C3-C4 -156°; C3-C4-C5-C6 152°; C4-C5-C6-N7 -22°; C6-N7-O8-H22 -179°; hydrogen bond O12-H···N7 1.96 Å,2.16
5,H13-N1-C2-C3 177°; N1-C2-C3-C4 -148°; C3-C4-C5-C6 -79°; C4-C5-C6-N7 0°; C6-N7-O8-H22 180°,11.23

### NC[C@H]1[C@H](CCO)CCC[C@H]1NC(=O)[C@H]1CCSCSC1

conformer,shape,ΔE (kJ/mol)
1,H22-N1-C2-C3 176°; N1-C2-C3-C4 163°; C3-C4-C5-C6 53°; C4-C5-C6-O7 51°; C5-C6-O7-H32 65°; C2 on C3 axial; C5 on C4 axial; N12 on C11 equatorial; hydrogen bond N12-H···N1 2.03 Å,0.00
2,H22-N1-C2-C3 175°; N1-C2-C3-C4 160°; C3-C4-C5-C6 173°; C4-C5-C6-O7 -171°; C5-C6-O7-H32 -175°; C2 on C3 axial; C5 on C4 axial; N12 on C11 equatorial; hydrogen bond N12-H···N1 2.03 Å,0.38
3,H22-N1-C2-C3 -61°; N1-C2-C3-C4 148°; C3-C4-C5-C6 50°; C4-C5-C6-O7 54°; C5-C6-O7-H32 -179°; C2 on C3 axial; C5 on C4 axial; N12 on C11 equatorial,12.12
4,H22-N1-C2-C3 179°; N1-C2-C3-C4 161°; C3-C4-C5-C6 161°; C4-C5-C6-O7 -63°; C5-C6-O7-H32 -70°; hydrogen bond N12-H···N1 1.97 Å,16.40
5,H22-N1-C2-C3 -178°; N1-C2-C3-C4 -72°; C3-C4-C5-C6 156°; C4-C5-C6-O7 -66°; C5-C6-O7-H32 -71°,18.55

### NC[C@H]1[C@H](CCO)CCC[C@@H]1NC(=O)[C@@H]1CCSCSC1

conformer,shape,ΔE (kJ/mol)
1,H22-N1-C2-C3 -80°; N1-C2-C3-C4 -58°; C3-C4-C5-C6 -171°; C4-C5-C6-O7 -56°; C5-C6-O7-H32 -177°; C2 on C3 equatorial; C5 on C4 equatorial; N12 on C11 equatorial; hydrogen bond N1-H···O14 2.18 Å,0.00
2,H22-N1-C2-C3 -69°; N1-C2-C3-C4 149°; C3-C4-C5-C6 180°; C4-C5-C6-O7 85°; C5-C6-O7-H32 178°; C2 on C3 equatorial; C5 on C4 equatorial; N12 on C11 equatorial; hydrogen bond N12-H···N1 2.06 Å,7.94
3,H22-N1-C2-C3 158°; N1-C2-C3-C4 -64°; C3-C4-C5-C6 69°; C4-C5-C6-O7 179°; C5-C6-O7-H32 60°; hydrogen bond N1-H···O14 2.19 Å,9.87
4,H22-N1-C2-C3 -158°; N1-C2-C3-C4 -56°; C3-C4-C5-C6 178°; C4-C5-C6-O7 -169°; C5-C6-O7-H32 -64°; C2 on C3 equatorial; C5 on C4 equatorial; N12 on C11 equatorial,14.41
5,H22-N1-C2-C3 -168°; N1-C2-C3-C4 -60°; C3-C4-C5-C6 -60°; C4-C5-C6-O7 179°; C5-C6-O7-H32 178°; C2 on C3 equatorial; C5 on C4 equatorial; N12 on C11 equatorial,15.08